Bond dissociation enthalpy by substituent (computed, gas phase, 298.15 K, ±1.9 kJ/mol)

substituent	molecule	product	bond dissociation enthalpy (kJ/mol)
vinyl	C=CCC(C)N[N+](=O)[O-]	[CH2]C(CC=C)N[N+](=O)[O-] + [H]	428
H	CC(C)N[N+](=O)[O-]	[CH2]C(C)N[N+](=O)[O-] + [H]	429
methoxy	COCC(C)N[N+](=O)[O-]	[CH2]C(COC)N[N+](=O)[O-] + [H]	430
mercapto	CC(CS)N[N+](=O)[O-]	[CH2]C(CS)N[N+](=O)[O-] + [H]	431
carbamoyl	CC(CC(N)=O)N[N+](=O)[O-]	[CH2]C(CC(N)=O)N[N+](=O)[O-] + [H]	431
acetoxy	CC(=O)OCC(C)N[N+](=O)[O-]	[CH2]C(COC(C)=O)N[N+](=O)[O-] + [H]	431
formyl	CC(CC=O)N[N+](=O)[O-]	[CH2]C(CC=O)N[N+](=O)[O-] + [H]	431
fluoro	CC(CF)N[N+](=O)[O-]	[CH2]C(CF)N[N+](=O)[O-] + [H]	431